## Proton affinities of CC(=O)NCCC(CO)CCN, calculated (isolated molecules, 298.15 K, ±0.5 kcal/mol)

| ion formed | atom | proton affinity (kcal/mol) |
| --- | --- | --- |
| CC(=O)NCCC(CO)CC[NH3+] | N | 244.4 |
| CC(=[OH+])NCCC(CO)CCN | O | 227.0 |